Distorted molecules: computed positions (Å) and forces (eV/Å, ±0.009); atoms in the order of the SMILES, hydrogens last

**OC/C=C/CF**

Energy above the relaxed shape: 1.28 eV

atom x y z Fx Fy Fz
O1 2.11 1.36 -0.99 -0.12 -0.05 0.03
C2 0.91 1.51 -0.23 0.09 -0.12 0.26
C3 -0.02 0.36 -0.43 1.46 3.05 -5.63
C4 -0.52 -0.45 0.36 1.34 -0.60 10.94
C5 -1.40 -1.55 0.36 -1.76 -1.98 -1.80
F6 -0.83 -2.72 0.86 0.15 0.41 0.03
H7 2.51 0.53 -0.72 0.02 0.02 0.00
H8 0.46 2.43 -0.60 -0.06 -0.06 -0.01
H9 1.13 1.64 0.83 -0.02 -0.05 0.04
H10 -0.31 0.15 -1.45 0.24 0.48 -0.63
H11 -0.15 -0.21 1.58 -0.97 -0.65 -3.10
H12 -2.33 -1.39 0.91 0.19 0.19 0.03
H13 -1.61 -1.70 -0.69 -0.55 -0.65 -0.17

**COC[C@@H](O)/C=C\C(=O)C(C)=O**

Energy above the relaxed shape: 1.03 eV

atom x y z Fx Fy Fz
C1 -1.65 -3.53 -0.15 -0.03 0.00 0.03
O2 -1.87 -2.17 -0.48 0.03 0.03 0.01
C3 -1.19 -1.30 0.40 -0.01 -0.03 0.01
C4 -1.57 0.11 -0.02 -0.33 0.07 0.30
O5 -2.98 0.26 -0.01 -0.01 -0.07 -0.08
C6 -1.02 1.11 0.95 -2.56 1.25 2.81
C7 0.21 1.64 0.97 -0.22 0.14 0.27
C8 1.25 1.33 -0.01 -0.06 -0.04 -0.03
O9 1.21 0.43 -0.82 0.02 -0.02 -0.03
C10 2.50 2.24 0.00 0.01 0.02 0.03
C11 3.49 2.01 -1.09 -0.01 0.00 0.01
O12 2.62 3.08 0.87 -0.01 -0.02 -0.02
H13 -2.01 -3.74 0.86 0.01 0.00 -0.02
H14 -2.20 -4.13 -0.87 0.00 0.00 0.00
H15 -0.59 -3.78 -0.21 0.01 -0.01 0.00
H16 -0.11 -1.44 0.33 0.01 0.00 -0.01
H17 -1.52 -1.48 1.43 -0.01 0.01 0.01
H18 -1.16 0.28 -1.02 0.04 0.07 0.02
H19 -3.33 -0.52 -0.45 0.01 0.01 -0.01
H20 -1.95 1.52 1.92 3.08 -1.40 -3.27
H21 0.47 2.38 1.72 0.02 -0.02 -0.03
H22 3.01 2.11 -2.06 0.00 0.00 0.00
H23 4.31 2.72 -0.99 0.00 0.00 0.00
H24 3.87 0.98 -1.03 0.00 0.00 0.00